**Computed effects of one substituent (isolated molecules, 298.15 K, ±2 kJ/mol)**

**Bond dissociation enthalpy**

substituent,molecule,product,bond dissociation enthalpy (kJ/mol)
dimethylamino,CC(=O)CNC(=O)c1cccc(N(C)C)c1,CC(=O)C[N]C(=O)c1cccc(N(C)C)c1 + [H],452.0
aminomethyl,CC(=O)CNC(=O)c1cccc(CN)c1,CC(=O)C[N]C(=O)c1cccc(CN)c1 + [H],452.3
cyclopropyl,CC(=O)CNC(=O)c1cccc(C2CC2)c1,CC(=O)C[N]C(=O)c1cccc(C2CC2)c1 + [H],452.5
tert-butyl,CC(=O)CNC(=O)c1cccc(C(C)(C)C)c1,CC(=O)C[N]C(=O)c1cccc(C(C)(C)C)c1 + [H],452.5
methyl,CC(=O)CNC(=O)c1cccc(C)c1,CC(=O)C[N]C(=O)c1cccc(C)c1 + [H],452.6
ethyl,CCc1cccc(C(=O)NCC(C)=O)c1,CCc1cccc(C(=O)[N]CC(C)=O)c1 + [H],452.6
isopropyl,CC(=O)CNC(=O)c1cccc(C(C)C)c1,CC(=O)C[N]C(=O)c1cccc(C(C)C)c1 + [H],452.8
H,CC(=O)CNC(=O)c1ccccc1,CC(=O)C[N]C(=O)c1ccccc1 + [H],453.0
amino,CC(=O)CNC(=O)c1cccc(N)c1,CC(=O)C[N]C(=O)c1cccc(N)c1 + [H],453.0
methoxy,COc1cccc(C(=O)NCC(C)=O)c1,COc1cccc(C(=O)[N]CC(C)=O)c1 + [H],453.0
vinyl,C=Cc1cccc(C(=O)NCC(C)=O)c1,C=Cc1cccc(C(=O)[N]CC(C)=O)c1 + [H],453.1
methylthio,CSc1cccc(C(=O)NCC(C)=O)c1,CSc1cccc(C(=O)[N]CC(C)=O)c1 + [H],453.1
acetoxy,CC(=O)CNC(=O)c1cccc(OC(C)=O)c1,CC(=O)C[N]C(=O)c1cccc(OC(C)=O)c1 + [H],453.6
ethynyl,C#Cc1cccc(C(=O)NCC(C)=O)c1,C#Cc1cccc(C(=O)[N]CC(C)=O)c1 + [H],453.7
chloro,CC(=O)CNC(=O)c1cccc(Cl)c1,CC(=O)C[N]C(=O)c1cccc(Cl)c1 + [H],454.0
bromo,CC(=O)CNC(=O)c1cccc(Br)c1,CC(=O)C[N]C(=O)c1cccc(Br)c1 + [H],454.0
acetamido,CC(=O)CNC(=O)c1cccc(NC(C)=O)c1,CC(=O)C[N]C(=O)c1cccc(NC(C)=O)c1 + [H],454.1
acetyl,CC(=O)CNC(=O)c1cccc(C(C)=O)c1,CC(=O)C[N]C(=O)c1cccc(C(C)=O)c1 + [H],454.2
fluoro,CC(=O)CNC(=O)c1cccc(F)c1,CC(=O)C[N]C(=O)c1cccc(F)c1 + [H],454.3
methoxycarbonyl,COC(=O)c1cccc(C(=O)NCC(C)=O)c1,COC(=O)c1cccc(C(=O)[N]CC(C)=O)c1 + [H],454.3
mercapto,CC(=O)CNC(=O)c1cccc(S)c1,CC(=O)C[N]C(=O)c1cccc(S)c1 + [H],454.5
trifluoromethyl,CC(=O)CNC(=O)c1cccc(C(F)(F)F)c1,CC(=O)C[N]C(=O)c1cccc(C(F)(F)F)c1 + [H],454.5
carboxy,CC(=O)CNC(=O)c1cccc(C(=O)O)c1,CC(=O)C[N]C(=O)c1cccc(C(=O)O)c1 + [H],454.5
hydroxymethyl,CC(=O)CNC(=O)c1cccc(CO)c1,CC(=O)C[N]C(=O)c1cccc(CO)c1 + [H],454.7
formyl,CC(=O)CNC(=O)c1cccc(C=O)c1,CC(=O)C[N]C(=O)c1cccc(C=O)c1 + [H],454.7
carbamoyl,CC(=O)CNC(=O)c1cccc(C(N)=O)c1,CC(=O)C[N]C(=O)c1cccc(C(N)=O)c1 + [H],454.8
cyano,CC(=O)CNC(=O)c1cccc(C#N)c1,CC(=O)C[N]C(=O)c1cccc(C#N)c1 + [H],454.8
methylsulfonyl,CC(=O)CNC(=O)c1cccc(S(C)(=O)=O)c1,CC(=O)C[N]C(=O)c1cccc(S(C)(=O)=O)c1 + [H],455.2
nitro,CC(=O)CNC(=O)c1cccc([N+](=O)[O-])c1,CC(=O)C[N]C(=O)c1cccc([N+](=O)[O-])c1 + [H],455.6
hydroxy,CC(=O)CNC(=O)c1cccc(O)c1,CC(=O)C[N]C(=O)c1cccc(O)c1 + [H],456.6

**Hydrogenation of the C=N bond with [H][H]**

substituent,molecule,product,reaction enthalpy (kJ/mol)
nitro,N=C(O)C[N+](=O)[O-],NC(O)C[N+](=O)[O-],-75.2
chloro,N=C(O)CCl,NC(O)CCl,-65.6
trifluoromethyl,N=C(O)CC(F)(F)F,NC(O)CC(F)(F)F,-65.4
acetyl,CC(=O)CC(=N)O,CC(=O)CC(N)O,-64.7
methylsulfonyl,CS(=O)(=O)CC(=N)O,CS(=O)(=O)CC(N)O,-62.8
acetoxy,CC(=O)OCC(=N)O,CC(=O)OCC(N)O,-62.7
phenoxy,N=C(O)COc1ccccc1,NC(O)COc1ccccc1,-62.2
mercapto,N=C(O)CS,NC(O)CS,-60.9
hydroxymethyl,N=C(O)CCO,NC(O)CCO,-60.0
acetamido,CC(=O)NCC(=N)O,CC(=O)NCC(N)O,-59.7
ethynyl,C#CCC(=N)O,C#CCC(N)O,-59.4
oxiranyl,N=C(O)CC1CO1,NC(O)CC1CO1,-59.2
2-furyl,N=C(O)Cc1ccco1,NC(O)Cc1ccco1,-58.6
propynyl,CC#CCC(=N)O,CC#CCC(N)O,-58.1
dihydroxyboryl,N=C(O)CB(O)O,NC(O)CB(O)O,-57.3
4-cyanophenyl,N#Cc1ccc(CC(=N)O)cc1,N#Cc1ccc(CC(N)O)cc1,-56.3
allyl,C=CCCC(=N)O,C=CCCC(N)O,-53.9
H,CC(=N)O,CC(N)O,-49.7

**Proton affinity**

substituent,molecule,product,proton affinity (kJ/mol)
nitro,NC(C(=O)NC[N+](=O)[O-])C(F)(F)F,NC(C(=[OH+])NC[N+](=O)[O-])C(F)(F)F,840.7
cyano,N#CCNC(=O)C(N)C(F)(F)F,N#CCNC(=[OH+])C(N)C(F)(F)F,849.7
fluoro,NC(C(=O)NCF)C(F)(F)F,NC(C(=[OH+])NCF)C(F)(F)F,857.7
trifluoromethyl,NC(C(=O)NCC(F)(F)F)C(F)(F)F,NC(C(=[OH+])NCC(F)(F)F)C(F)(F)F,861.5
chloro,NC(C(=O)NCCl)C(F)(F)F,NC(C(=[OH+])NCCl)C(F)(F)F,862.6
bromo,NC(C(=O)NCBr)C(F)(F)F,NC(C(=[OH+])NCBr)C(F)(F)F,864.1
methylsulfonyl,CS(=O)(=O)CNC(=O)C(N)C(F)(F)F,CS(=O)(=O)CNC(=[OH+])C(N)C(F)(F)F,866.1
hydroxy,NC(C(=O)NCO)C(F)(F)F,NC(C(=[OH+])NCO)C(F)(F)F,872.2
carboxy,NC(C(=O)NCC(=O)O)C(F)(F)F,NC(C(=[OH+])NCC(=O)O)C(F)(F)F,872.8
mercapto,NC(C(=O)NCS)C(F)(F)F,NC(C(=[OH+])NCS)C(F)(F)F,877.7
methoxy,COCNC(=O)C(N)C(F)(F)F,COCNC(=[OH+])C(N)C(F)(F)F,885.6
methylthio,CSCNC(=O)C(N)C(F)(F)F,CSCNC(=[OH+])C(N)C(F)(F)F,885.9
ethynyl,C#CCNC(=O)C(N)C(F)(F)F,C#CCNC(=[OH+])C(N)C(F)(F)F,886.7
formyl,NC(C(=O)NCC=O)C(F)(F)F,NC(C(=[OH+])NCC=O)C(F)(F)F,888.5
acetyl,CC(=O)CNC(=O)C(N)C(F)(F)F,CC(=O)CNC(=[OH+])C(N)C(F)(F)F,891.4
H,CNC(=O)C(N)C(F)(F)F,CNC(=[OH+])C(N)C(F)(F)F,894.3
acetoxy,CC(=O)OCNC(=O)C(N)C(F)(F)F,CC(=O)OCNC(=[OH+])C(N)C(F)(F)F,895.0
methoxycarbonyl,COC(=O)CNC(=O)C(N)C(F)(F)F,COC(=O)CNC(=[OH+])C(N)C(F)(F)F,896.8
vinyl,C=CCNC(=O)C(N)C(F)(F)F,C=CCNC(=[OH+])C(N)C(F)(F)F,899.5
methyl,CCNC(=O)C(N)C(F)(F)F,CCNC(=[OH+])C(N)C(F)(F)F,900.6
2-thienyl,NC(C(=O)NCc1cccs1)C(F)(F)F,NC(C(=[OH+])NCc1cccs1)C(F)(F)F,901.4
dimethylphosphino,CP(C)CNC(=O)C(N)C(F)(F)F,CP(C)CNC(=[OH+])C(N)C(F)(F)F,902.6
ethyl,CCCNC(=O)C(N)C(F)(F)F,CCCNC(=[OH+])C(N)C(F)(F)F,904.0
phenyl,NC(C(=O)NCc1ccccc1)C(F)(F)F,NC(C(=[OH+])NCc1ccccc1)C(F)(F)F,905.3
isopropyl,CC(C)CNC(=O)C(N)C(F)(F)F,CC(C)CNC(=[OH+])C(N)C(F)(F)F,906.8
cyclopropyl,NC(C(=O)NCC1CC1)C(F)(F)F,NC(C(=[OH+])NCC1CC1)C(F)(F)F,908.4
carbamoyl,NC(=O)CNC(=O)C(N)C(F)(F)F,NC(=O)CNC(=[OH+])C(N)C(F)(F)F,908.5
tert-butyl,CC(C)(C)CNC(=O)C(N)C(F)(F)F,CC(C)(C)CNC(=[OH+])C(N)C(F)(F)F,909.0
amino,NCNC(=O)C(N)C(F)(F)F,NCNC(=[OH+])C(N)C(F)(F)F,909.2
benzyl,NC(C(=O)NCCc1ccccc1)C(F)(F)F,NC(C(=[OH+])NCCc1ccccc1)C(F)(F)F,913.8
hydroxymethyl,NC(C(=O)NCCO)C(F)(F)F,NC(C(=[OH+])NCCO)C(F)(F)F,915.7
trimethylsilyl,C[Si](C)(C)CNC(=O)C(N)C(F)(F)F,C[Si](C)(C)CNC(=[OH+])C(N)C(F)(F)F,918.3
acetamido,CC(=O)NCNC(=O)C(N)C(F)(F)F,CC(=O)NCNC(=[OH+])C(N)C(F)(F)F,926.7